Computed positions (bohr), relaxed positions (bohr), forces (hartree/bohr, ±0.00018) and work on the way back, half of force times distance (hartree), a distorted molecule. Atoms in the order of the SMILES, hydrogens last

C=C(C)NC(=O)NC(=O)O

18
positions, relaxed positions, forces, work
C 0.820 1.808 4.509 0.968 1.845 4.537 0.0512 0.0909 0.0747 0.0065
C 0.093 0.088 3.019 0.168 -0.020 3.036 -0.0390 -0.1199 -0.0650 0.0045
C -0.738 -2.646 3.948 -0.705 -2.534 4.002 -0.0019 0.0616 0.0563 0.0049
N -0.053 -0.003 0.270 0.034 0.098 0.382 0.0359 0.0939 0.0594 0.0096
C 0.604 1.909 -1.275 0.708 2.072 -1.091 0.0336 0.0924 0.1288 0.0211
O 1.398 4.023 -0.400 1.525 4.097 -0.415 -0.0176 -0.0532 -0.0282 -0.0029
N 0.385 1.688 -3.711 0.398 1.650 -3.717 -0.0173 -0.0390 -0.0509 0.0008
C -0.496 -0.436 -4.783 -0.467 -0.446 -4.928 -0.0187 -0.0621 -0.0736 0.0054
O -1.314 -2.482 -3.899 -1.151 -2.401 -3.952 0.0265 0.0711 -0.0212 0.0056
O -0.269 -0.040 -7.507 -0.470 -0.068 -7.439 -0.0353 -0.0640 0.0247 0.0053
H 1.011 1.475 6.640 0.982 1.513 6.550 -0.0093 -0.0001 -0.0372 0.0018
H 1.604 3.674 3.879 1.588 3.639 3.814 -0.0146 -0.0238 0.0040 0.0004
H 0.490 -4.063 3.309 0.467 -4.051 3.246 0.0120 -0.0199 -0.0155 0.0002
H -0.624 -2.642 6.129 -0.603 -2.585 6.050 0.0013 0.0005 -0.0346 0.0014
H -2.720 -2.931 3.584 -2.651 -2.901 3.431 -0.0045 -0.0069 -0.0109 0.0006
H -0.607 -1.449 -0.533 -0.603 -1.444 -0.550 -0.0338 -0.0867 -0.0346 0.0000
H 1.001 3.116 -4.756 0.907 3.142 -4.779 0.0029 0.0096 -0.0099 0.0001
H -1.080 -1.671 -8.358 -1.099 -1.608 -8.180 0.0285 0.0557 0.0340 0.0045

Sum of the work: 0.0699 hartree. Energy above the relaxed shape: 0.0697 hartree